**Effects of one substituent (computed, gas phase, 298.15 K, ±2 kJ/mol)**

**Bond dissociation enthalpy**

{"substituent": "fluoro", "molecule": "CN(C)c1cccc(NCF)c1", "product": "CN(C)c1[c]ccc(NCF)c1 + [H]", "bond_dissociation_enthalpy_kj_per_mol": 469}
{"substituent": "tert-butyl", "molecule": "CN(C)c1cccc(NCC(C)(C)C)c1", "product": "CN(C)c1[c]ccc(NCC(C)(C)C)c1 + [H]", "bond_dissociation_enthalpy_kj_per_mol": 470}
{"substituent": "cyano", "molecule": "CN(C)c1cccc(NCC#N)c1", "product": "CN(C)c1[c]ccc(NCC#N)c1 + [H]", "bond_dissociation_enthalpy_kj_per_mol": 470}
{"substituent": "trifluoromethyl", "molecule": "CN(C)c1cccc(NCC(F)(F)F)c1", "product": "CN(C)c1[c]ccc(NCC(F)(F)F)c1 + [H]", "bond_dissociation_enthalpy_kj_per_mol": 470}
{"substituent": "amino", "molecule": "CN(C)c1cccc(NCN)c1", "product": "CN(C)c1[c]ccc(NCN)c1 + [H]", "bond_dissociation_enthalpy_kj_per_mol": 470}
{"substituent": "isopropyl", "molecule": "CC(C)CNc1cccc(N(C)C)c1", "product": "CC(C)CNc1cc[c]c(N(C)C)c1 + [H]", "bond_dissociation_enthalpy_kj_per_mol": 470}
{"substituent": "bromo", "molecule": "CN(C)c1cccc(NCBr)c1", "product": "CN(C)c1[c]ccc(NCBr)c1 + [H]", "bond_dissociation_enthalpy_kj_per_mol": 470}
{"substituent": "mercapto", "molecule": "CN(C)c1cccc(NCS)c1", "product": "CN(C)c1[c]ccc(NCS)c1 + [H]", "bond_dissociation_enthalpy_kj_per_mol": 470}
{"substituent": "carboxy", "molecule": "CN(C)c1cccc(NCC(=O)O)c1", "product": "CN(C)c1[c]ccc(NCC(=O)O)c1 + [H]", "bond_dissociation_enthalpy_kj_per_mol": 468}
{"substituent": "aminomethyl", "molecule": "CN(C)c1cccc(NCCN)c1", "product": "CN(C)c1[c]ccc(NCCN)c1 + [H]", "bond_dissociation_enthalpy_kj_per_mol": 469}
{"substituent": "nitro", "molecule": "CN(C)c1cccc(NC[N+](=O)[O-])c1", "product": "CN(C)c1[c]ccc(NC[N+](=O)[O-])c1 + [H]", "bond_dissociation_enthalpy_kj_per_mol": 470}
{"substituent": "methoxy", "molecule": "COCNc1cccc(N(C)C)c1", "product": "COCNc1cc[c]c(N(C)C)c1 + [H]", "bond_dissociation_enthalpy_kj_per_mol": 469}
{"substituent": "chloro", "molecule": "CN(C)c1cccc(NCCl)c1", "product": "CN(C)c1[c]ccc(NCCl)c1 + [H]", "bond_dissociation_enthalpy_kj_per_mol": 470}
{"substituent": "ethynyl", "molecule": "C#CCNc1cccc(N(C)C)c1", "product": "C#CCNc1cc[c]c(N(C)C)c1 + [H]", "bond_dissociation_enthalpy_kj_per_mol": 470}
{"substituent": "carbamoyl", "molecule": "CN(C)c1cccc(NCC(N)=O)c1", "product": "CN(C)c1[c]ccc(NCC(N)=O)c1 + [H]", "bond_dissociation_enthalpy_kj_per_mol": 470}
{"substituent": "vinyl", "molecule": "C=CCNc1cccc(N(C)C)c1", "product": "C=CCNc1cc[c]c(N(C)C)c1 + [H]", "bond_dissociation_enthalpy_kj_per_mol": 470}
{"substituent": "ethyl", "molecule": "CCCNc1cccc(N(C)C)c1", "product": "CCCNc1cc[c]c(N(C)C)c1 + [H]", "bond_dissociation_enthalpy_kj_per_mol": 470}
{"substituent": "methoxycarbonyl", "molecule": "COC(=O)CNc1cccc(N(C)C)c1", "product": "COC(=O)CNc1cc[c]c(N(C)C)c1 + [H]", "bond_dissociation_enthalpy_kj_per_mol": 469}
{"substituent": "methylsulfonyl", "molecule": "CN(C)c1cccc(NCS(C)(=O)=O)c1", "product": "CN(C)c1[c]ccc(NCS(C)(=O)=O)c1 + [H]", "bond_dissociation_enthalpy_kj_per_mol": 470}
{"substituent": "acetoxy", "molecule": "CC(=O)OCNc1cccc(N(C)C)c1", "product": "CC(=O)OCNc1cc[c]c(N(C)C)c1 + [H]", "bond_dissociation_enthalpy_kj_per_mol": 469}

{"substituent": "dimethylamino", "molecule": "CC(N)C(=O)OCN(C)C", "product": "C[C](N)C(=O)OCN(C)C + [H]", "bond_dissociation_enthalpy_kj_per_mol": 332}
{"substituent": "carbamoyl", "molecule": "CC(N)C(=O)OCC(N)=O", "product": "C[C](N)C(=O)OCC(N)=O + [H]", "bond_dissociation_enthalpy_kj_per_mol": 329}
{"substituent": "carboxy", "molecule": "CC(N)C(=O)OCC(=O)O", "product": "C[C](N)C(=O)OCC(=O)O + [H]", "bond_dissociation_enthalpy_kj_per_mol": 333}
{"substituent": "methylsulfonyl", "molecule": "CC(N)C(=O)OCS(C)(=O)=O", "product": "C[C](N)C(=O)OCS(C)(=O)=O + [H]", "bond_dissociation_enthalpy_kj_per_mol": 325}
{"substituent": "vinyl", "molecule": "C=CCOC(=O)C(C)N", "product": "C=CCOC(=O)[C](C)N + [H]", "bond_dissociation_enthalpy_kj_per_mol": 331}
{"substituent": "methoxycarbonyl", "molecule": "COC(=O)COC(=O)C(C)N", "product": "COC(=O)COC(=O)[C](C)N + [H]", "bond_dissociation_enthalpy_kj_per_mol": 334}
{"substituent": "hydroxymethyl", "molecule": "CC(N)C(=O)OCCO", "product": "C[C](N)C(=O)OCCO + [H]", "bond_dissociation_enthalpy_kj_per_mol": 326}
{"substituent": "cyano", "molecule": "CC(N)C(=O)OCC#N", "product": "C[C](N)C(=O)OCC#N + [H]", "bond_dissociation_enthalpy_kj_per_mol": 326}
{"substituent": "cyclopropyl", "molecule": "CC(N)C(=O)OCC1CC1", "product": "C[C](N)C(=O)OCC1CC1 + [H]", "bond_dissociation_enthalpy_kj_per_mol": 332}
{"substituent": "bromo", "molecule": "CC(N)C(=O)OCBr", "product": "C[C](N)C(=O)OCBr + [H]", "bond_dissociation_enthalpy_kj_per_mol": 326}
{"substituent": "tert-butyl", "molecule": "CC(N)C(=O)OCC(C)(C)C", "product": "C[C](N)C(=O)OCC(C)(C)C + [H]", "bond_dissociation_enthalpy_kj_per_mol": 331}
{"substituent": "aminomethyl", "molecule": "CC(N)C(=O)OCCN", "product": "C[C](N)C(=O)OCCN + [H]", "bond_dissociation_enthalpy_kj_per_mol": 334}
{"substituent": "acetyl", "molecule": "CC(=O)COC(=O)C(C)N", "product": "C[C](N)C(=O)OCC(C)=O + [H]", "bond_dissociation_enthalpy_kj_per_mol": 331}
{"substituent": "methoxy", "molecule": "COCOC(=O)C(C)N", "product": "COCOC(=O)[C](C)N + [H]", "bond_dissociation_enthalpy_kj_per_mol": 333}
{"substituent": "H", "molecule": "COC(=O)C(C)N", "product": "COC(=O)[C](C)N + [H]", "bond_dissociation_enthalpy_kj_per_mol": 331}
{"substituent": "amino", "molecule": "CC(N)C(=O)OCN", "product": "C[C](N)C(=O)OCN + [H]", "bond_dissociation_enthalpy_kj_per_mol": 333}
{"substituent": "ethyl", "molecule": "CCCOC(=O)C(C)N", "product": "CCCOC(=O)[C](C)N + [H]", "bond_dissociation_enthalpy_kj_per_mol": 332}
{"substituent": "phenyl", "molecule": "CC(N)C(=O)OCc1ccccc1", "product": "C[C](N)C(=O)OCc1ccccc1 + [H]", "bond_dissociation_enthalpy_kj_per_mol": 332}
{"substituent": "methyl", "molecule": "CCOC(=O)C(C)N", "product": "CCOC(=O)[C](C)N + [H]", "bond_dissociation_enthalpy_kj_per_mol": 331}
{"substituent": "acetoxy", "molecule": "CC(=O)OCOC(=O)C(C)N", "product": "C[C](N)C(=O)OCOC(C)=O + [H]", "bond_dissociation_enthalpy_kj_per_mol": 332}

**Deprotonation enthalpy**

{"substituent": "cyano", "molecule": "COC(=O)CNCC#N", "product": "COC(=O)CN[CH-]C#N", "deprotonation_enthalpy_kj_per_mol": 1550}
{"substituent": "carboxy", "molecule": "COC(=O)CNCC(=O)O", "product": "COC(=O)CN[CH-]C(=O)O", "deprotonation_enthalpy_kj_per_mol": 1519}
{"substituent": "methylsulfonyl", "molecule": "COC(=O)CNCS(C)(=O)=O", "product": "COC(=O)CN[CH-]S(C)(=O)=O", "deprotonation_enthalpy_kj_per_mol": 1535}
{"substituent": "acetyl", "molecule": "COC(=O)CNCC(C)=O", "product": "COC(=O)CN[CH-]C(C)=O", "deprotonation_enthalpy_kj_per_mol": 1505}
{"substituent": "formyl", "molecule": "COC(=O)CNCC=O", "product": "COC(=O)CN[CH-]C=O", "deprotonation_enthalpy_kj_per_mol": 1497}
{"substituent": "nitro", "molecule": "COC(=O)CNC[N+](=O)[O-]", "product": "COC(=O)CN[CH-][N+](=O)[O-]", "deprotonation_enthalpy_kj_per_mol": 1479}
{"substituent": "carbamoyl", "molecule": "COC(=O)CNCC(N)=O", "product": "COC(=O)CN[CH-]C(N)=O", "deprotonation_enthalpy_kj_per_mol": 1556}